Reaction enthalpies from bond strengths (calculated, isolated molecules, 298.15 K, bond dissociation enthalpies in kJ/mol, ±2 kJ/mol)

C=CCSCC(F)(F)F + hydrogen chloride, Cl -> C=CCSC(Cl)C(F)(F)F + hydrogen, [H][H]: ΔH 92 kJ/mol
  broken: C-H in C=CCSCC(F)(F)F 399, Cl-H in hydrogen chloride, Cl 431
  formed: C-Cl in C=CCSC(Cl)C(F)(F)F 303, H-H in hydrogen, [H][H] 435